## Reaction enthalpies from bond strengths (computed, gas phase, 298.15 K, bond dissociation enthalpies in kcal/mol, from a machine-learned potential, ±0.5 kcal/mol)

C=Cc1cc(CN)[nH]n1 + hydrogen, [H][H] -> NCc1ccn[nH]1 + ethylene, C=C: ΔH -1.4 kcal/mol
  broken: C-C in C=Cc1cc(CN)[nH]n1 122.0, H-H in hydrogen, [H][H] 104.1
  formed: C-H in NCc1ccn[nH]1 117.0, C-H in ethylene, C=C 110.5